## Conformers of C=C[C@@H]1CCC[C@@H](CO)C1 (calculated, isolated molecules, atoms numbered as in the SMILES, hydrogens last, ±0.4 kJ/mol)

| conformer | shape | energy above the lowest (kJ/mol) |
| --- | --- | --- |
| 1 | C1-C2-C3-C4 -119°; C6-C7-C8-O9 -62°; C7-C8-O9-H24 179°; C2 on C3 axial; C8 on C7 equatorial | 0.00 |
| 2 | C1-C2-C3-C4 -118°; C6-C7-C8-O9 -63°; C7-C8-O9-H24 68°; C2 on C3 axial; C8 on C7 equatorial | 0.23 |
| 3 | C1-C2-C3-C4 -120°; C6-C7-C8-O9 -59°; C7-C8-O9-H24 -65°; C2 on C3 axial; C8 on C7 equatorial | 0.35 |
| 4 | C1-C2-C3-C4 134°; C6-C7-C8-O9 -64°; C7-C8-O9-H24 66°; C2 on C3 axial; C8 on C7 equatorial | 0.37 |
| 5 | C1-C2-C3-C4 135°; C6-C7-C8-O9 64°; C7-C8-O9-H24 -69°; C2 on C3 axial; C8 on C7 equatorial | 1.37 |